Computed bond dissociation enthalpies (gas phase, 298.15 K, some bonds left out, ±1.9 kJ/mol)

**O=C(OCBr)OCC(F)(F)F**

bond	radicals formed	bond dissociation enthalpy (kJ/mol)
C-F	O=C(OCBr)OC[C](F)F + fluorine atom, [F]	530
C-O	O=[C]OCBr + [O]CC(F)(F)F	427
C-H	O=C(O[CH]C(F)(F)F)OCBr + hydrogen atom, [H]	422
C-H	O=C(O[CH]Br)OCC(F)(F)F + hydrogen atom, [H]	421
C-O	O=[C]OCC(F)(F)F + [O]CBr	415
C-C	[CH2]OC(=O)OCBr + F[C](F)F	402
C-O	[O]C(=O)OCBr + [CH2]C(F)(F)F	372
C-O	[O]C(=O)OCC(F)(F)F + [CH2]Br	368
C-Br	[CH2]OC(=O)OCC(F)(F)F + bromine atom, [Br]	286

**CCCC(C)CC#N**

bond	radicals formed	bond dissociation enthalpy (kJ/mol)
C-C	[CH2]C(C)CCC + [C]#N	512
C-H	[CH2]C(CC#N)CCC + hydrogen atom, [H]	428
C-H	[CH2]CCC(C)CC#N + hydrogen atom, [H]	426
C-H	CC[CH]C(C)CC#N + hydrogen atom, [H]	416
C-H	C[CH]CC(C)CC#N + hydrogen atom, [H]	412
C-H	CCC[C](C)CC#N + hydrogen atom, [H]	411
C-H	CCCC(C)[CH]C#N + hydrogen atom, [H]	391
C-C	CCC[CH]CC#N + methyl radical, [CH3]	377
C-C	[CH2]CC + C[CH]CC#N	374
C-C	ethyl radical, [CH2]C + [CH2]C(C)CC#N	372
C-C	methyl radical, [CH3] + [CH2]CC(C)CC#N	372
C-C	C[CH]CCC + [CH2]C#N	346

**CC=[O+][O-]**

bond	radicals formed	bond dissociation enthalpy (kJ/mol)
C-H	C[C]=[O+][O-] + hydrogen atom, [H]	452
C-H	[CH2]C=[O+][O-] + hydrogen atom, [H]	287

**NC(=O)C(C=O)C[SiH3]**

bond	radicals formed	bond dissociation enthalpy (kJ/mol)
N-H	[NH]C(=O)C(C=O)C[SiH3] + hydrogen atom, [H]	476
C-N	amino radical, [NH2] + O=[C]C(C=O)C[SiH3]	421
C-H	NC(=O)C([CH][SiH3])C=O + hydrogen atom, [H]	411
Si-H	NC(=O)C(C=O)C[SiH2] + hydrogen atom, [H]	388
C-H	NC(=O)C([C]=O)C[SiH3] + hydrogen atom, [H]	378
C-Si	[CH2]C(C=O)C(N)=O + [SiH3]	359
C-H	NC(=O)[C](C=O)C[SiH3] + hydrogen atom, [H]	340
C-C	NC(=O)[CH]C=O + [CH2][SiH3]	316
C-C	NC(=O)[CH]C[SiH3] + formyl radical, [CH]=O	308
C-C	N[C]=O + O=C[CH]C[SiH3]	307

**NC(CO)C(=O)NCC(=O)O**

bond	radicals formed	bond dissociation enthalpy (kJ/mol)
N-H	NC(CO)C(=O)[N]CC(=O)O + hydrogen atom, [H]	464
C-O	NC(CO)C(=O)NC[C]=O + hydroxyl radical, [OH]	457
O-H	NC(C[O])C(=O)NCC(=O)O + hydrogen atom, [H]	448
N-H	[NH]C(CO)C(=O)NCC(=O)O + hydrogen atom, [H]	422
C-N	NC([C]=O)CO + [NH]CC(=O)O	415
C-O	[CH2]C(N)C(=O)NCC(=O)O + hydroxyl radical, [OH]	406
C-H	NC([CH]O)C(=O)NCC(=O)O + hydrogen atom, [H]	399
C-N	[NH]C(=O)C(N)CO + [CH2]C(=O)O	395
C-H	N[C](CO)C(=O)NCC(=O)O + hydrogen atom, [H]	365
C-C	N[CH]CO + O=[C]NCC(=O)O	355
C-C	[CH2]NC(=O)C(N)CO + O=[C]O	354
C-N	amino radical, [NH2] + O=C(O)CNC(=O)[CH]CO	351
C-C	N[CH]C(=O)NCC(=O)O + [CH2]O	321

**ClCC1C=CCC1**

bond	radicals formed	bond dissociation enthalpy (kJ/mol)
C-H	ClCC1[C]=CCC1 + hydrogen atom, [H]	477
C-H	ClCC1C=[C]CC1 + hydrogen atom, [H]	476
C-H	Cl[CH]C1C=CCC1 + hydrogen atom, [H]	409
C-H	ClCC1[CH]CC=C1 + hydrogen atom, [H]	406
C-Cl	chlorine atom, [Cl] + [CH2]C1C=CCC1	358
C-H	ClCC1C=C[CH]C1 + hydrogen atom, [H]	353
C-H	ClC[C]1C=CCC1 + hydrogen atom, [H]	346
C-C	[CH2]Cl + [CH]1C=CCC1	307

**NN1CCN(Cc2ccccc2)CC1**

bond	radicals formed	bond dissociation enthalpy (kJ/mol)
C-H	NN1CCN(Cc2cc[c]cc2)CC1 + hydrogen atom, [H]	472
C-H	NN1CCN(Cc2[c]cccc2)CC1 + hydrogen atom, [H]	471
C-H	NN1CCN(Cc2c[c]ccc2)CC1 + hydrogen atom, [H]	470
C-C	[CH2]N1CCN(N)CC1 + phenyl radical, [c]1ccccc1	401
C-H	NN1[CH]CN(Cc2ccccc2)CC1 + hydrogen atom, [H]	393
C-H	NN1C[CH]N(Cc2ccccc2)CC1 + hydrogen atom, [H]	391
C-H	NN1CCN([CH]c2ccccc2)CC1 + hydrogen atom, [H]	354
N-H	[NH]N1CCN(Cc2ccccc2)CC1 + hydrogen atom, [H]	342
C-N	NN1CC[N]CC1 + benzyl radical, [CH2]c1ccccc1	294
N-N	amino radical, [NH2] + c1ccc(CN2CC[N]CC2)cc1	270